**Effects of one substituent, calculated (isolated molecules, 298.15 K, machine-learned potential, ±0.02 eV)**

**Bond dissociation enthalpy**

substituent,molecule,product,bond dissociation enthalpy (eV)
benzyl,Oc1cccc(CCCc2ccccc2)c1,Oc1[c]c(CCCc2ccccc2)ccc1 + [H],4.902
isopropyl,CC(C)CCc1cccc(O)c1,CC(C)CCc1[c]c(O)ccc1 + [H],4.903
methyl,CCCc1cccc(O)c1,CCCc1[c]c(O)ccc1 + [H],4.906
H,CCc1cccc(O)c1,CCc1[c]c(O)ccc1 + [H],4.908
tert-butyl,CC(C)(C)CCc1cccc(O)c1,CC(C)(C)CCc1[c]c(O)ccc1 + [H],4.908
vinyl,C=CCCc1cccc(O)c1,C=CCCc1[c]c(O)ccc1 + [H],4.909
ethyl,CCCCc1cccc(O)c1,CCCCc1[c]c(O)ccc1 + [H],4.909
dimethylamino,CN(C)CCc1cccc(O)c1,CN(C)CCc1[c]c(O)ccc1 + [H],4.910
cyclopropyl,Oc1cccc(CCC2CC2)c1,Oc1[c]c(CCC2CC2)ccc1 + [H],4.912
amino,NCCc1cccc(O)c1,NCCc1[c]c(O)ccc1 + [H],4.912
aminomethyl,NCCCc1cccc(O)c1,NCCCc1[c]c(O)ccc1 + [H],4.914
mercapto,Oc1cccc(CCS)c1,Oc1[c]c(CCS)ccc1 + [H],4.914
methoxy,COCCc1cccc(O)c1,COCCc1[c]c(O)ccc1 + [H],4.914
hydroxy,OCCc1cccc(O)c1,OCCc1[c]c(O)ccc1 + [H],4.914
ethynyl,C#CCCc1cccc(O)c1,C#CCCc1[c]c(O)ccc1 + [H],4.914
chloro,Oc1cccc(CCCl)c1,Oc1[c]c(CCCl)ccc1 + [H],4.919
fluoro,Oc1cccc(CCF)c1,Oc1[c]c(CCF)ccc1 + [H],4.919
acetamido,CC(=O)NCCc1cccc(O)c1,CC(=O)NCCc1[c]c(O)ccc1 + [H],4.920
bromo,Oc1cccc(CCBr)c1,Oc1[c]c(CCBr)ccc1 + [H],4.920
trifluoromethyl,Oc1cccc(CCC(F)(F)F)c1,Oc1[c]c(CCC(F)(F)F)ccc1 + [H],4.921
phenyl,Oc1cccc(CCc2ccccc2)c1,Oc1[c]c(CCc2ccccc2)ccc1 + [H],4.922
acetoxy,CC(=O)OCCc1cccc(O)c1,CC(=O)OCCc1[c]c(O)ccc1 + [H],4.926
methylthio,CSCCc1cccc(O)c1,CSCCc1[c]c(O)ccc1 + [H],4.926
hydroxymethyl,OCCCc1cccc(O)c1,OCCCc1[c]c(O)ccc1 + [H],4.928
carboxy,O=C(O)CCc1cccc(O)c1,O=C(O)CCc1[c]c(O)ccc1 + [H],4.928
formyl,O=CCCc1cccc(O)c1,O=CCCc1[c]c(O)ccc1 + [H],4.930
methoxycarbonyl,COC(=O)CCc1cccc(O)c1,COC(=O)CCc1[c]c(O)ccc1 + [H],4.930
cyano,N#CCCc1cccc(O)c1,N#CCCc1[c]c(O)ccc1 + [H],4.931
methylsulfonyl,CS(=O)(=O)CCc1cccc(O)c1,CS(=O)(=O)CCc1[c]c(O)ccc1 + [H],4.932
carbamoyl,NC(=O)CCc1cccc(O)c1,NC(=O)CCc1[c]c(O)ccc1 + [H],4.934
nitro,O=[N+]([O-])CCc1cccc(O)c1,O=[N+]([O-])CCc1[c]c(O)ccc1 + [H],4.934
acetyl,CC(=O)CCc1cccc(O)c1,CC(=O)CCc1[c]c(O)ccc1 + [H],4.944

**Proton affinity**

substituent,molecule,product,proton affinity (eV)
methylsulfonyl,CS(=O)(=O)C(CN)NC(=O)c1ccccc1,CS(=O)(=O)C(CN)NC(=[OH+])c1ccccc1,9.371
fluoro,NCC(F)NC(=O)c1ccccc1,NCC(F)NC(=[OH+])c1ccccc1,9.394
bromo,NCC(Br)NC(=O)c1ccccc1,NCC(Br)NC(=[OH+])c1ccccc1,9.407
trifluoromethyl,NCC(NC(=O)c1ccccc1)C(F)(F)F,NCC(NC(=[OH+])c1ccccc1)C(F)(F)F,9.417
nitro,NCC(NC(=O)c1ccccc1)[N+](=O)[O-],NCC(NC(=[OH+])c1ccccc1)[N+](=O)[O-],9.448
mercapto,NCC(S)NC(=O)c1ccccc1,NCC(S)NC(=[OH+])c1ccccc1,9.474
formyl,NCC(C=O)NC(=O)c1ccccc1,NCC(C=O)NC(=[OH+])c1ccccc1,9.543
ethynyl,C#CC(CN)NC(=O)c1ccccc1,C#CC(CN)NC(=[OH+])c1ccccc1,9.643
methoxycarbonyl,COC(=O)C(CN)NC(=O)c1ccccc1,COC(=O)C(CN)NC(=[OH+])c1ccccc1,9.656
hydroxymethyl,NCC(CO)NC(=O)c1ccccc1,NCC(CO)NC(=[OH+])c1ccccc1,9.682
methyl,CC(CN)NC(=O)c1ccccc1,CC(CN)NC(=[OH+])c1ccccc1,9.696
hydroxy,NCC(O)NC(=O)c1ccccc1,NCC(O)NC(=[OH+])c1ccccc1,9.758
cyclopropyl,NCC(NC(=O)c1ccccc1)C1CC1,NCC(NC(=[OH+])c1ccccc1)C1CC1,9.783
ethyl,CCC(CN)NC(=O)c1ccccc1,CCC(CN)NC(=[OH+])c1ccccc1,9.785
isopropyl,CC(C)C(CN)NC(=O)c1ccccc1,CC(C)C(CN)NC(=[OH+])c1ccccc1,9.788
phenyl,NCC(NC(=O)c1ccccc1)c1ccccc1,NCC(NC(=[OH+])c1ccccc1)c1ccccc1,9.817
tert-butyl,CC(C)(C)C(CN)NC(=O)c1ccccc1,CC(C)(C)C(CN)NC(=[OH+])c1ccccc1,9.822
carboxy,NCC(NC(=O)c1ccccc1)C(=O)O,NCC(NC(=[OH+])c1ccccc1)C(=O)O,9.838
carbamoyl,NCC(NC(=O)c1ccccc1)C(N)=O,NCC(NC(=[OH+])c1ccccc1)C(N)=O,9.856
methoxy,COC(CN)NC(=O)c1ccccc1,COC(CN)NC(=[OH+])c1ccccc1,9.870
acetoxy,CC(=O)OC(CN)NC(=O)c1ccccc1,CC(=O)OC(CN)NC(=[OH+])c1ccccc1,9.953
amino,NCC(N)NC(=O)c1ccccc1,NCC(N)NC(=[OH+])c1ccccc1,9.962
acetyl,CC(=O)C(CN)NC(=O)c1ccccc1,CC(=O)C(CN)NC(=[OH+])c1ccccc1,9.999
acetamido,CC(=O)NC(CN)NC(=O)c1ccccc1,CC(=O)NC(CN)NC(=[OH+])c1ccccc1,10.082
dimethylamino,CN(C)C(CN)NC(=O)c1ccccc1,CN(C)C(CN)NC(=[OH+])c1ccccc1,10.110
aminomethyl,NCC(CN)NC(=O)c1ccccc1,NCC(CN)NC(=[OH+])c1ccccc1,10.275